## Calculated geometry (isolated molecules, Å, at the energy minimum)

15
C7H7Cl
H 1.397 -0.134 1.673
H -1.031 -0.479 -1.872
H -2.168 -1.570 0.852
C 0.458 0.216 1.248
H 2.692 1.243 -2.900
Cl -1.315 0.110 3.560
C -0.435 0.140 -1.198
C -0.784 -0.229 1.970
C 1.798 0.933 -2.420
H 0.526 -1.497 -0.169
C 0.774 0.585 -1.888
H -1.047 1.006 -0.935
C -0.106 -0.641 0.068
C -1.283 -0.966 0.973
H 0.524 1.283 1.037
SMILES: C#CC[C@@H]1C=C(Cl)C1